Conformers, calculated (isolated molecules, atoms numbered as in the SMILES, hydrogens last, ±0.1 kcal/mol)

CC(C)c1c[nH]c2cc(C(F)(F)F)ccc12:

conformer	shape	relative energy (kcal/mol)
1	C1-C2-C4-C5 -15°; C8-C9-C10-F11 -137°	0.00
2	C1-C2-C4-C5 -117°; C8-C9-C10-F11 -116°	0.51

COC(=O)C(=O)C(=O)[Si](C)(C)C:

conformer	shape	relative energy (kcal/mol)
1	C1-O2-C3-O4 1°; O2-C3-C5-O6 -80°; C3-C5-C7-O8 -15°; C5-C7-Si9-C10 -55°	0.00
2	C1-O2-C3-O4 -1°; O2-C3-C5-O6 89°; C3-C5-C7-O8 8°; C5-C7-Si9-C10 179°	0.01
3	C1-O2-C3-O4 1°; O2-C3-C5-O6 -70°; C3-C5-C7-O8 -20°; C5-C7-Si9-C10 -171°	0.03

CC(=O)NCC(=O)/C=C(/O)C(F)(F)F:

conformer	shape	relative energy (kcal/mol)
1	C1-C2-N4-C5 180°; C2-N4-C5-C6 -178°; N4-C5-C6-O7 0°; C5-C6-C8-C9 -179°; C8-C9-O10-H22 -179°	0.00
2	C1-C2-N4-C5 -175°; C2-N4-C5-C6 170°; N4-C5-C6-O7 1°; C5-C6-C8-C9 -179°; C8-C9-O10-H22 -180°	0.05
3	C1-C2-N4-C5 175°; C2-N4-C5-C6 -171°; N4-C5-C6-O7 0°; C5-C6-C8-C9 -177°; C8-C9-O10-H22 -179°	0.10
4	C1-C2-N4-C5 -180°; C2-N4-C5-C6 -99°; N4-C5-C6-O7 -128°; C5-C6-C8-C9 -165°; C8-C9-O10-H22 -173°	1.95
5	C1-C2-N4-C5 -177°; C2-N4-C5-C6 173°; N4-C5-C6-O7 -1°; C5-C6-C8-C9 173°; C8-C9-O10-H22 -2°	2.17

CC(=O)NCC(=O)/C=C(\O)C(F)(F)F:

conformer	shape	relative energy (kcal/mol)
1	C1-C2-N4-C5 -180°; C2-N4-C5-C6 176°; N4-C5-C6-O7 0°; C5-C6-C8-C9 -180°; C8-C9-O10-H22 0°; hydrogen bond O10-H···O7 1.70 Å	0.00
2	C1-C2-N4-C5 168°; C2-N4-C5-C6 -75°; N4-C5-C6-O7 -11°; C5-C6-C8-C9 180°; C8-C9-O10-H22 0°; hydrogen bond O10-H···O7 1.69 Å	1.06
3	C1-C2-N4-C5 174°; C2-N4-C5-C6 82°; N4-C5-C6-O7 177°; C5-C6-C8-C9 -180°; C8-C9-O10-H22 1°; hydrogen bond O10-H···O7 1.67 Å	1.97
4	C1-C2-N4-C5 172°; C2-N4-C5-C6 -69°; N4-C5-C6-O7 -50°; C5-C6-C8-C9 -37°; C8-C9-O10-H22 -22°; hydrogen bond O10-H···O3 1.65 Å	3.31
5	C1-C2-N4-C5 -1°; C2-N4-C5-C6 -178°; N4-C5-C6-O7 0°; C5-C6-C8-C9 -180°; C8-C9-O10-H22 0°; hydrogen bond O10-H···O7 1.71 Å	4.24

NC[C@H](c1ccccc1)C(F)F:

conformer	shape	relative energy (kcal/mol)
1	H13-N1-C2-C3 -176°; N1-C2-C3-C4 -65°; C2-C3-C4-C5 -64°; C2-C3-C10-F11 53°	0.00
2	H13-N1-C2-C3 -168°; N1-C2-C3-C4 -171°; C2-C3-C4-C5 131°; C2-C3-C10-F11 67°	0.54
3	H13-N1-C2-C3 -178°; N1-C2-C3-C4 -64°; C2-C3-C4-C5 -59°; C2-C3-C10-F11 -179°	0.72
4	H13-N1-C2-C3 -160°; N1-C2-C3-C4 80°; C2-C3-C4-C5 -49°; C2-C3-C10-F11 -166°	1.07
5	H13-N1-C2-C3 63°; N1-C2-C3-C4 -160°; C2-C3-C4-C5 -52°; C2-C3-C10-F11 -172°	1.43

O=C(Cc1cccc2n[nH]nc12)c1cccnn1:

conformer	shape	relative energy (kcal/mol)
1	O1-C2-C3-C4 7°; C2-C3-C4-C5 -108°; O1-C2-C13-C14 -4°	0.00
2	O1-C2-C3-C4 -98°; C2-C3-C4-C5 -91°; O1-C2-C13-C14 10°	0.32